**Isomers, calculated (isolated molecules, 298.15 K)**

**C13H13N (±0.6 kcal/mol)**

isomer: relative enthalpy (kcal/mol)
CCc1ccc(-c2ccccc2)cn1: 0.5
Cc1ccc(Cc2ccccc2)cn1: 2.2
Cc1cc(Cc2ccccc2)ccn1: 1.8
CCc1cc(-c2ccccc2)ccn1: 0.0
Cc1ccnc(Cc2ccccc2)c1: 1.4
CCc1ccnc(-c2ccccc2)c1: 0.2

**C8H8ClNO2 (±0.5 kcal/mol)**

CC(=O)Oc1ncccc1CCl: 7.6
NC(=O)COc1cccc(Cl)c1: 8.7
O=C(O)Cc1cccnc1CCl: 0.5
NC(=O)c1cccc(OCCl)c1: 7.4
O=C(O)Cc1ncccc1CCl: 0.0

**C8H9ClN2 (±0.2 kcal/mol)**

N/C=N\Cc1ccc(Cl)cc1: 1.4
N/C=N/Cc1ccc(Cl)cc1: 0.0

**C15H25N3O2S (±0.3 kcal/mol)**

C[C@@H]1C[C@H]2CSO[C@@]2(CCC(C)(C)c2nc[nH]n2)CCO1: 2.3
C[C@@H]1C[C@H]2CSO[C@]2(CCC(C)(C)c2nc[nH]n2)CCO1: 1.2
C[C@@H]1C[C@@H]2CSO[C@@]2(CCC(C)(C)c2nc[nH]n2)CCO1: 0.0
C[C@@H]1C[C@@H]2CSO[C@]2(CCC(C)(C)c2nc[nH]n2)CCO1: 2.0

**C9H13F3 (±0.2 kcal/mol)**

C=C(C)[C@@H]1CC[C@H](C(F)(F)F)C1: 0.0
C=C(C)[C@@H]1CC[C@@H](C(F)(F)F)C1: 0.0

**C11H17N4P (±0.3 kcal/mol)**

CP(C)c1ncn(C#C[C@@]2(C)C[C@H]2CN)n1: 0.0
CP(C)c1ncn(C#C[C@@]2(C)C[C@@H]2CN)n1: 2.3

**C6H10BrP (±0.18 kcal/mol)**

C=C(Br)/C=C/P(C)C: 0.0
C=C(Br)/C=C\P(C)C: 4.1

**C10H13NOS (±0.6 kcal/mol)**

O/N=C(\Cc1cccs1)C1CCC1: 25.3
C[S@@](=O)[C@@H]1C[C@H]1c1ccc(N)cc1: 0.0